## Reaction enthalpies from bond strengths, calculated (gas phase, 298.15 K, bond dissociation enthalpies in kJ/mol, from a machine-learned potential, ±3 kJ/mol)

O=C(c1ccc(C(F)(F)F)cc1)C1CO1 + N (ammonia) → NC(=O)C1CO1 (carbamoyloxirane) + FC(F)(F)c1ccccc1 (trifluoromethylbenzene): ΔH -48.4 kJ/mol
  broken: C-C in O=C(c1ccc(C(F)(F)F)cc1)C1CO1 404.7, N-H in N (ammonia) 448.6
  formed: C-N in NC(=O)C1CO1 (carbamoyloxirane) 428.6, C-H in FC(F)(F)c1ccccc1 (trifluoromethylbenzene) 473.1